Computed bonds broken and formed (isolated molecules, 298.15 K, bond dissociation enthalpies in kJ/mol, machine-learned potential, ±2 kJ/mol)

CC(CC1CC1)OC(=O)CC(F)(F)F + Br -> CC(CC1CC1)OC(=O)CBr + FC(F)F: ΔH 47.0 kJ/mol
  broken: C-C in CC(CC1CC1)OC(=O)CC(F)(F)F 392.9, Br-H in Br 364.7
  formed: C-Br in CC(CC1CC1)OC(=O)CBr 264.5, C-H in FC(F)F 446.1

CC(C)(C)c1cc(S)no1 + O -> CO + CC(C)c1cc(S)no1: ΔH 73.7 kJ/mol
  broken: C-C in CC(C)(C)c1cc(S)no1 314.8, O-H in O 496.4
  formed: C-O in CO 384.1, C-H in CC(C)c1cc(S)no1 353.4